**Reaction thermochemistry (computed, isolated molecules, 298.15 K, from a machine-learned potential, ±3 kJ/mol)**

reaction                                                           heat of reaction (kJ/mol)  Gibbs energy of reaction (kJ/mol)  log10 K
CC(C)C=CP + Br → CC(C)CC(P)Br                                      -66                        -19                                3.3
CC(C)C=CP + Cl → CC(C)C(Cl)CP                                      -65                        -17                                2.9
OB(O)c1ccc(Oc2ccccc2)s1 + ClCl → OB(O)c1ccc(Oc2cccc(Cl)c2)s1 + Cl  -122                       -119                               20.8
OB(O)c1ccc(Oc2ccccc2)s1 + ClCl → OB(O)c1ccc(Oc2ccc(Cl)cc2)s1 + Cl  -121                       -118                               20.7
C#CCC(=O)OCC(C)C + ClCl → C#CCC(=O)OC(Cl)C(C)C + Cl                -128                       -124                               21.8
C#CCC(=O)OCC(C)C + C → C#CC + CC(=O)OCC(C)C                        -5                         -13                                2.2
OC1Cc2nn[nH]c21 + ClCl → OC1(Cl)Cc2nn[nH]c21 + Cl                  -129                       -127                               22.2
OC1Cc2nn[nH]c21 → O=C1Cc2nn[nH]c21 + [H][H]                        52                         16                                 -2.7